# Bond dissociation enthalpy by substituent, computed (gas phase, 298.15 K, ±0.5 kcal/mol)

substituent,molecule,product,bond dissociation enthalpy (kcal/mol)
acetyl,CC(=O)CC(O)CN,CC(=O)CC([O])CN + [H],107.6
dimethylamino,CN(C)CC(O)CN,CN(C)CC([O])CN + [H],106.2
formyl,NCC(O)CC=O,NCC([O])CC=O + [H],108.6
methylthio,CSCC(O)CN,CSCC([O])CN + [H],107.0
fluoro,NCC(O)CF,NCC([O])CF + [H],107.6
methoxycarbonyl,COC(=O)CC(O)CN,COC(=O)CC([O])CN + [H],108.9
methoxy,COCC(O)CN,COCC([O])CN + [H],107.3
cyano,N#CCC(O)CN,N#CCC([O])CN + [H],108.2
ethyl,CCCC(O)CN,CCCC([O])CN + [H],107.4
hydroxymethyl,NCC(O)CCO,NCC([O])CCO + [H],108.5
hydroxy,NCC(O)CO,NCC([O])CO + [H],108.3
methylsulfonyl,CS(=O)(=O)CC(O)CN,CS(=O)(=O)CC([O])CN + [H],108.6
phenyl,NCC(O)Cc1ccccc1,NCC([O])Cc1ccccc1 + [H],107.4
mercapto,NCC(O)CS,NCC([O])CS + [H],107.8
carbamoyl,NCC(O)CC(N)=O,NCC([O])CC(N)=O + [H],107.8
cyclopropyl,NCC(O)CC1CC1,NCC([O])CC1CC1 + [H],107.8
benzyl,NCC(O)CCc1ccccc1,NCC([O])CCc1ccccc1 + [H],107.5
acetoxy,CC(=O)OCC(O)CN,CC(=O)OCC([O])CN + [H],106.1
isopropyl,CC(C)CC(O)CN,CC(C)CC([O])CN + [H],108.4
tert-butyl,CC(C)(C)CC(O)CN,CC(C)(C)CC([O])CN + [H],106.6

substituent,molecule,product,bond dissociation enthalpy (kcal/mol)
formyl,Nc1ncc(C=O)cn1,Nc1n[c]c(C=O)cn1 + [H],106.5
mercapto,Nc1ncc(S)cn1,Nc1n[c]c(S)cn1 + [H],107.4
nitro,Nc1ncc([N+](=O)[O-])cn1,Nc1n[c]c([N+](=O)[O-])cn1 + [H],108.8
acetoxy,CC(=O)Oc1cnc(N)nc1,CC(=O)Oc1[c]nc(N)nc1 + [H],107.3
dimethylamino,CN(C)c1cnc(N)nc1,CN(C)c1[c]nc(N)nc1 + [H],104.3
methoxy,COc1cnc(N)nc1,COc1[c]nc(N)nc1 + [H],105.2
methoxycarbonyl,COC(=O)c1cnc(N)nc1,COC(=O)c1[c]nc(N)nc1 + [H],107.5
benzyl,Nc1ncc(Cc2ccccc2)cn1,Nc1n[c]c(Cc2ccccc2)cn1 + [H],106.3
hydroxy,Nc1ncc(O)cn1,Nc1n[c]c(O)cn1 + [H],105.5
vinyl,C=Cc1cnc(N)nc1,C=Cc1[c]nc(N)nc1 + [H],105.5
H,Nc1ncccn1,Nc1n[c]ccn1 + [H],106.4
acetamido,CC(=O)Nc1cnc(N)nc1,CC(=O)Nc1[c]nc(N)nc1 + [H],105.2
amino,Nc1cnc(N)nc1,Nc1[c]nc(N)nc1 + [H],105.9
cyclopropyl,Nc1ncc(C2CC2)cn1,Nc1n[c]c(C2CC2)cn1 + [H],105.2
phenyl,Nc1ncc(-c2ccccc2)cn1,Nc1n[c]c(-c2ccccc2)cn1 + [H],106.1
carbamoyl,NC(=O)c1cnc(N)nc1,NC(=O)c1[c]nc(N)nc1 + [H],104.0
acetyl,CC(=O)c1cnc(N)nc1,CC(=O)c1[c]nc(N)nc1 + [H],105.4
chloro,Nc1ncc(Cl)cn1,Nc1n[c]c(Cl)cn1 + [H],107.7
methylthio,CSc1cnc(N)nc1,CSc1[c]nc(N)nc1 + [H],107.0
hydroxymethyl,Nc1ncc(CO)cn1,Nc1n[c]c(CO)cn1 + [H],106.7

substituent,molecule,product,bond dissociation enthalpy (kcal/mol)
tert-butyl,CC(=O)c1cccc(C(=O)NCC(C)(C)C)c1,CC(=O)c1cccc(C([NH])=O)c1 + [CH2]C(C)(C)C,96.5
methylsulfonyl,CC(=O)c1cccc(C(=O)NCS(C)(=O)=O)c1,CC(=O)c1cccc(C([NH])=O)c1 + [CH2]S(C)(=O)=O,98.0
hydroxymethyl,CC(=O)c1cccc(C(=O)NCCO)c1,CC(=O)c1cccc(C([NH])=O)c1 + [CH2]CO,97.0
bromo,CC(=O)c1cccc(C(=O)NCBr)c1,CC(=O)c1cccc(C([NH])=O)c1 + [CH2]Br,94.8
ethyl,CCCNC(=O)c1cccc(C(C)=O)c1,[CH2]CC + CC(=O)c1cccc(C([NH])=O)c1,95.2
trifluoromethyl,CC(=O)c1cccc(C(=O)NCC(F)(F)F)c1,CC(=O)c1cccc(C([NH])=O)c1 + [CH2]C(F)(F)F,95.7
acetamido,CC(=O)NCNC(=O)c1cccc(C(C)=O)c1,[CH2]NC(C)=O + CC(=O)c1cccc(C([NH])=O)c1,92.8
aminomethyl,CC(=O)c1cccc(C(=O)NCCN)c1,CC(=O)c1cccc(C([NH])=O)c1 + [CH2]CN,97.3
vinyl,C=CCNC(=O)c1cccc(C(C)=O)c1,[CH2]C=C + CC(=O)c1cccc(C([NH])=O)c1,80.0
fluoro,CC(=O)c1cccc(C(=O)NCF)c1,CC(=O)c1cccc(C([NH])=O)c1 + [CH2]F,99.4
chloro,CC(=O)c1cccc(C(=O)NCCl)c1,CC(=O)c1cccc(C([NH])=O)c1 + [CH2]Cl,93.2
acetyl,CC(=O)CNC(=O)c1cccc(C(C)=O)c1,[CH2]C(C)=O + CC(=O)c1cccc(C([NH])=O)c1,90.8
mercapto,CC(=O)c1cccc(C(=O)NCS)c1,CC(=O)c1cccc(C([NH])=O)c1 + [CH2]S,89.5
methyl,CCNC(=O)c1cccc(C(C)=O)c1,[CH2]C + CC(=O)c1cccc(C([NH])=O)c1,94.7
amino,CC(=O)c1cccc(C(=O)NCN)c1,CC(=O)c1cccc(C([NH])=O)c1 + [CH2]N,91.4
methoxy,COCNC(=O)c1cccc(C(C)=O)c1,[CH2]OC + CC(=O)c1cccc(C([NH])=O)c1,95.0
H,CNC(=O)c1cccc(C(C)=O)c1,[CH3] + CC(=O)c1cccc(C([NH])=O)c1,93.7
methylthio,CSCNC(=O)c1cccc(C(C)=O)c1,[CH2]SC + CC(=O)c1cccc(C([NH])=O)c1,88.2
cyano,CC(=O)c1cccc(C(=O)NCC#N)c1,CC(=O)c1cccc(C([NH])=O)c1 + [CH2]C#N,83.8
formyl,CC(=O)c1cccc(C(=O)NCC=O)c1,CC(=O)c1cccc(C([NH])=O)c1 + [CH2]C=O,88.6